Calculated conformers of CCOc1ccccc1NC (isolated molecules, atoms numbered as in the SMILES, hydrogens last, from a machine-learned potential, ±0.4 kJ/mol)

| conformer | shape | ΔE (kJ/mol) |
| --- | --- | --- |
| 1 | C1-C2-O3-C4 179°; C2-O3-C4-C5 1°; C8-C9-N10-C11 -19° | 0.0 |
| 2 | C1-C2-O3-C4 80°; C2-O3-C4-C5 2°; C8-C9-N10-C11 19° | 5.0 |
| 3 | C1-C2-O3-C4 175°; C2-O3-C4-C5 92°; C8-C9-N10-C11 19° | 7.0 |